## Effects of one substituent, calculated (isolated molecules, 298.15 K, ±0.03 eV)

### Addition of water to the C≡N bond with O

substituent	molecule	product	reaction enthalpy (eV)
methylsulfonyl	CCCC(O)(C#N)S(C)(=O)=O	CCCC(O)(C(N)=O)S(C)(=O)=O	-1.101
phenoxy	CCCC(O)(C#N)Oc1ccccc1	CCCC(O)(Oc1ccccc1)C(N)=O	-1.053
4-pyridyl	CCCC(O)(C#N)c1ccncc1	CCCC(O)(C(N)=O)c1ccncc1	-0.976
isopropenyl	C=C(C)C(O)(C#N)CCC	C=C(C)C(O)(CCC)C(N)=O	-0.994
propynyl	CC#CC(O)(C#N)CCC	CC#CC(O)(CCC)C(N)=O	-1.040
ethyl	CCCC(O)(C#N)CC	CCCC(O)(CC)C(N)=O	-0.965
H	CCCC(O)C#N	CCCC(O)C(N)=O	-0.962
methoxycarbonyl	CCCC(O)(C#N)C(=O)OC	CCCC(O)(C(N)=O)C(=O)OC	-1.020

### Bond dissociation enthalpy

substituent	molecule	product	bond dissociation enthalpy (eV)
vinyl	C=Cc1cccnc1C(C)=O	C=Cc1[c]ccnc1C(C)=O + [H]	4.853
carboxy	CC(=O)c1ncccc1C(=O)O	CC(=O)c1ncc[c]c1C(=O)O + [H]	4.953
fluoro	CC(=O)c1ncccc1F	CC(=O)c1ncc[c]c1F + [H]	4.981
acetyl	CC(=O)c1cccnc1C(C)=O	CC(=O)c1[c]ccnc1C(C)=O + [H]	4.882
trifluoromethyl	CC(=O)c1ncccc1C(F)(F)F	CC(=O)c1ncc[c]c1C(F)(F)F + [H]	4.919
nitro	CC(=O)c1ncccc1[N+](=O)[O-]	CC(=O)c1ncc[c]c1[N+](=O)[O-] + [H]	4.995
dimethylphosphino	CC(=O)c1ncccc1P(C)C	CC(=O)c1ncc[c]c1P(C)C + [H]	4.774
H	2-acetylpyridine (CC(=O)c1ccccn1)	CC(=O)c1c[c]ccn1 + [H]	4.860
carbamoyl	CC(=O)c1ncccc1C(N)=O	CC(=O)c1ncc[c]c1C(N)=O + [H]	4.962
tert-butyl	CC(=O)c1ncccc1C(C)(C)C	CC(=O)c1ncc[c]c1C(C)(C)C + [H]	4.762

### Deprotonation enthalpy

substituent	molecule	product	deprotonation enthalpy (eV)
H	c1ccc(-c2c[nH]c3ccccc23)cc1	c1ccc(-c2c[n-]c3ccccc23)cc1	14.863
dimethylamino	CN(C)c1ccc2c(-c3ccccc3)c[nH]c2c1	CN(C)c1ccc2c(-c3ccccc3)c[n-]c2c1	14.903
carbamoyl	NC(=O)c1ccc2c(-c3ccccc3)c[nH]c2c1	NC(=O)c1ccc2c(-c3ccccc3)c[n-]c2c1	14.580
methylthio	CSc1ccc2c(-c3ccccc3)c[nH]c2c1	CSc1ccc2c(-c3ccccc3)c[n-]c2c1	14.700
hydroxymethyl	OCc1ccc2c(-c3ccccc3)c[nH]c2c1	OCc1ccc2c(-c3ccccc3)c[n-]c2c1	14.695
ethynyl	C#Cc1ccc2c(-c3ccccc3)c[nH]c2c1	C#Cc1ccc2c(-c3ccccc3)c[n-]c2c1	14.655
aminomethyl	NCc1ccc2c(-c3ccccc3)c[nH]c2c1	NCc1ccc2c(-c3ccccc3)c[n-]c2c1	14.777
fluoro	Fc1ccc2c(-c3ccccc3)c[nH]c2c1	Fc1ccc2c(-c3ccccc3)c[n-]c2c1	14.725
acetyl	CC(=O)c1ccc2c(-c3ccccc3)c[nH]c2c1	CC(=O)c1ccc2c(-c3ccccc3)c[n-]c2c1	14.532
chloro	Clc1ccc2c(-c3ccccc3)c[nH]c2c1	Clc1ccc2c(-c3ccccc3)c[n-]c2c1	14.641
bromo	Brc1ccc2c(-c3ccccc3)c[nH]c2c1	Brc1ccc2c(-c3ccccc3)c[n-]c2c1	14.614
cyclopropyl	c1ccc(-c2c[nH]c3cc(C4CC4)ccc23)cc1	c1ccc(-c2c[n-]c3cc(C4CC4)ccc23)cc1	14.874
mercapto	Sc1ccc2c(-c3ccccc3)c[nH]c2c1	Sc1ccc2c(-c3ccccc3)c[n-]c2c1	14.671
carboxy	O=C(O)c1ccc2c(-c3ccccc3)c[nH]c2c1	O=C(O)c1ccc2c(-c3ccccc3)c[n-]c2c1	14.534
vinyl	C=Cc1ccc2c(-c3ccccc3)c[nH]c2c1	C=Cc1ccc2c(-c3ccccc3)c[n-]c2c1	14.739
nitro	O=[N+]([O-])c1ccc2c(-c3ccccc3)c[nH]c2c1	O=[N+]([O-])c1ccc2c(-c3ccccc3)c[n-]c2c1	14.295
formyl	O=Cc1ccc2c(-c3ccccc3)c[nH]c2c1	O=Cc1ccc2c(-c3ccccc3)c[n-]c2c1	14.447
cyano	N#Cc1ccc2c(-c3ccccc3)c[nH]c2c1	N#Cc1ccc2c(-c3ccccc3)c[n-]c2c1	14.357
amino	Nc1ccc2c(-c3ccccc3)c[nH]c2c1	Nc1ccc2c(-c3ccccc3)c[n-]c2c1	14.954
isopropyl	CC(C)c1ccc2c(-c3ccccc3)c[nH]c2c1	CC(C)c1ccc2c(-c3ccccc3)c[n-]c2c1	14.868
methoxy	COc1ccc2c(-c3ccccc3)c[nH]c2c1	COc1ccc2c(-c3ccccc3)c[n-]c2c1	14.878
methyl	Cc1ccc2c(-c3ccccc3)c[nH]c2c1	Cc1ccc2c(-c3ccccc3)c[n-]c2c1	14.895
hydroxy	Oc1ccc2c(-c3ccccc3)c[nH]c2c1	Oc1ccc2c(-c3ccccc3)c[n-]c2c1	14.856
ethyl	CCc1ccc2c(-c3ccccc3)c[nH]c2c1	CCc1ccc2c(-c3ccccc3)c[n-]c2c1	14.879